Tautomeric equilibria (calculated, isolated molecules, 298.15 K, ±3 kJ/mol)

tautomer A	tautomer B	ΔH (A to B) (kJ/mol)	ΔG (A to B) (kJ/mol)
CCc1cccc(C=CCNC(C)=O)c1	C=C(O)NCC=Cc1cccc(CC)c1	105	108
CCc1cccc(C=CCNC(C)=O)c1	CCc1cccc(C=CCN=C(C)O)c1	54	56